## Tautomeric equilibria, calculated (isolated molecules, 298.15 K, machine-learned potential, ±0.018 eV)

tautomer A: tautomer B | ΔH (A to B) (eV) | ΔG (A to B) (eV)
CN(CCN)C(=O)CS: CN(CCN)C(O)=CS | 0.786 | 0.805
CN(CCN)C(=O)CS: CN(CCN)C(O)C=S | 1.235 | 1.267
CN(CCO)C(=O)CO: CN(CCO)C(O)=CO | 1.124 | 1.133
CN(CCO)C(=O)CO: CN(CCO)C(O)C=O | 0.775 | 0.791
CN(CCO)C(=O)CS: CN(CCO)C(O)C=S | 1.159 | 1.183
CN(CCO)C(=O)CS: CN(CCO)C(O)=CS | 0.817 | 0.831